Calculated bonds broken and formed (isolated molecules, 298.15 K, bond dissociation enthalpies in kcal/mol, ±0.5 kcal/mol)

COc1nc(NC(C)=O)co1 + Br (hydrogen bromide) -> CBr (bromomethane) + COc1nc(NC=O)co1
Broken: C-C in COc1nc(NC(C)=O)co1 89.9, Br-H in Br (hydrogen bromide) 87.2
Formed: C-Br in CBr (bromomethane) 70.2, C-H in COc1nc(NC=O)co1 95.6
ΔH = 177.1 - 165.8 = 11.3 kcal/mol

CC(=O)C1CCN(C(C)(C)C)C(=O)C1 + Cl (hydrogen chloride) -> CC(C)(C)Cl + CC(=O)C1CCNC(=O)C1
Broken: C-N in CC(=O)C1CCN(C(C)(C)C)C(=O)C1 86.0, Cl-H in Cl (hydrogen chloride) 103.0
Formed: C-Cl in CC(C)(C)Cl 85.4, N-H in CC(=O)C1CCNC(=O)C1 107.6
ΔH = 189.0 - 193.0 = -4.0 kcal/mol

CCN(C)C(=O)CCl + [H][H] (hydrogen) -> CCN(C)C=O + CCl (chloromethane)
Broken: C-C in CCN(C)C(=O)CCl 81.2, H-H in [H][H] (hydrogen) 104.1
Formed: C-H in CCN(C)C=O 94.2, C-H in CCl (chloromethane) 99.1
ΔH = 185.3 - 193.3 = -8.0 kcal/mol

CP(C)CC(=O)CC(O)C=O + N (ammonia) -> CP(C)CC(=O)CC(O)C(N)=O + [H][H] (hydrogen)
Broken: C-H in CP(C)CC(=O)CC(O)C=O 90.7, N-H in N (ammonia) 107.2
Formed: C-N in CP(C)CC(=O)CC(O)C(N)=O 102.9, H-H in [H][H] (hydrogen) 104.1
ΔH = 197.9 - 207.0 = -9.1 kcal/mol